**Bond lengths and angles, computed (isolated molecules, atoms numbered as in the SMILES, hydrogens last)**

C[Si](C)(C)C1CCOCC1

bond: length (Å)
C1-Si2: 1.870
Si2-C3: 1.870
Si2-C4: 1.870
Si2-C5: 1.882
C5-C6: 1.534
C6-C7: 1.519
C7-O8: 1.416
O8-C9: 1.416
C9-C10: 1.519
C10-C5: 1.534

angle: value (degrees)
C1-Si2-C3: 109.4
C1-Si2-C4: 109.4
C1-Si2-C5: 110.0
C3-Si2-C4: 109.5
C3-Si2-C5: 109.3
C4-Si2-C5: 109.2
Si2-C5-C6: 113.1
Si2-C5-C10: 113.0
C6-C5-C10: 108.8
C5-C6-C7: 110.7
C6-C7-O8: 111.7
C7-O8-C9: 111.2
O8-C9-C10: 111.7
C9-C10-C5: 110.8

CC(C)[C@@H](Cc1ccco1)N=O

bond: length (Å)
C1-C2: 1.526
C2-C3: 1.524
C2-C4: 1.540
C4-C5: 1.522
C5-C6: 1.483
C6:C7: 1.357
C7:C8: 1.433
C8:C9: 1.353
C9:O10: 1.362
C4-N11: 1.497
N11=O12: 1.207
O10:C6: 1.364

angle: value (degrees)
C1-C2-C3: 111.3
C1-C2-C4: 112.5
C3-C2-C4: 112.2
C2-C4-C5: 117.6
C2-C4-N11: 105.0
C5-C4-N11: 112.5
C4-C5-C6: 112.9
C5-C6-C7: 133.4
C5-C6-O10: 116.6
C7-C6-O10: 110.0
C6-C7-C8: 106.5
C7-C8-C9: 106.0
C8-C9-O10: 110.5
C9-O10-C6: 107.0

ClCn1nnc2c1NC[C@@H]2Cl

bond: length (Å)
Cl1-C2: 1.790
C2-N3: 1.419
N3:N4: 1.391
N4:N5: 1.295
N5:C6: 1.358
C6:C7: 1.360
C7-N8: 1.380
N8-C9: 1.494
C9-C10: 1.551
C10-Cl11: 1.808
C7:N3: 1.339
C10-C6: 1.481

angle: value (degrees)
Cl1-C2-N3: 111.6
C2-N3-N4: 120.3
C2-N3-C7: 131.0
N4-N3-C7: 108.5
N3-N4-N5: 108.0
N4-N5-C6: 108.3
N5-C6-C7: 109.4
N5-C6-C10: 141.2
C7-C6-C10: 109.0
C6-C7-N8: 115.5
C6-C7-N3: 105.7
N8-C7-N3: 138.5
C7-N8-C9: 102.5
N8-C9-C10: 106.5

CC(=O)C[C@@H]1N[C@H]1[C@H]1CO1

bond: length (Å)
C1-C2: 1.501
C2=O3: 1.213
C2-C4: 1.519
C4-C5: 1.511
C5-N6: 1.475
N6-C7: 1.468
C7-C8: 1.490
C8-C9: 1.461
C9-O10: 1.436
C7-C5: 1.476
O10-C8: 1.428

angle: value (degrees)
C1-C2-O3: 122.5
C1-C2-C4: 117.0
O3-C2-C4: 120.4
C2-C4-C5: 111.3
C4-C5-N6: 116.6
C4-C5-C7: 122.7
N6-C5-C7: 59.7
C5-N6-C7: 60.2
N6-C7-C8: 118.5
N6-C7-C5: 60.1
C8-C7-C5: 118.8
C7-C8-C9: 121.3
C7-C8-O10: 115.5
C9-C8-O10: 59.6

C=C(C)/C=C\[C@@H](N)O

bond: length (Å)
C1=C2: 1.339
C2-C3: 1.502
C2-C4: 1.471
C4=C5: 1.339
C5-C6: 1.499
C6-N7: 1.434
C6-O8: 1.435

angle: value (degrees)
C1-C2-C3: 122.2
C1-C2-C4: 122.1
C3-C2-C4: 115.7
C2-C4-C5: 127.0
C4-C5-C6: 126.5
C5-C6-N7: 111.0
C5-C6-O8: 109.3
N7-C6-O8: 109.2

CCc1ccc2ccc(S)nc2c1

bond: length (Å)
C1-C2: 1.528
C2-C3: 1.503
C3:C4: 1.417
C4:C5: 1.370
C5:C6: 1.414
C6:C7: 1.415
C7:C8: 1.364
C8:C9: 1.421
C9-S10: 1.762
C9:N11: 1.309
N11:C12: 1.367
C12:C13: 1.413
C13:C3: 1.375
C12:C6: 1.414

angle: value (degrees)
C1-C2-C3: 111.9
C2-C3-C4: 119.5
C2-C3-C13: 121.4
C4-C3-C13: 119.1
C3-C4-C5: 121.1
C4-C5-C6: 120.4
C5-C6-C7: 123.2
C5-C6-C12: 119.1
C7-C6-C12: 117.7
C6-C7-C8: 119.5
C7-C8-C9: 118.3
C8-C9-S10: 116.8
C8-C9-N11: 124.4
S10-C9-N11: 118.8